**Bond dissociation enthalpies (computed, isolated molecules, 298.15 K, some bonds left out, from a machine-learned potential, ±2 kJ/mol)**

O=NOCB(O)O

bond: radicals formed, bond dissociation enthalpy (kJ/mol)
N-O: [N]=O + [O]CB(O)O, 163
C-O: [O]N=O + [CH2]B(O)O, 229
C-B: [CH2]ON=O + O[B]O, 422
O-H: [O]B(O)CON=O + hydrogen atom ([H]), 488
B-O: O=NOC[B]O + hydroxyl radical ([OH]), 630

COc1ccc2ccc(C(C)=O)nc2c1

C-O: methyl radical ([CH3]) + CC(=O)c1ccc2ccc([O])cc2n1, 278
C-C: COc1ccc2ccc([C]=O)nc2c1 + methyl radical ([CH3]), 370
C-C: COc1ccc2cc[c]nc2c1 + acetyl radical (C[C]=O), 390
C-H: [CH2]C(=O)c1ccc2ccc(OC)cc2n1 + hydrogen atom ([H]), 400
C-H: [CH2]Oc1ccc2ccc(C(C)=O)nc2c1 + hydrogen atom ([H]), 412
C-O: methoxy radical (C[O]) + CC(=O)c1ccc2cc[c]cc2n1, 433
C-H: COc1ccc2[c]cc(C(C)=O)nc2c1 + hydrogen atom ([H]), 470
C-H: COc1c[c]c2ccc(C(C)=O)nc2c1 + hydrogen atom ([H]), 474
C-H: COc1[c]cc2ccc(C(C)=O)nc2c1 + hydrogen atom ([H]), 479
C-H: COc1[c]c2nc(C(C)=O)ccc2cc1 + hydrogen atom ([H]), 482
C-H: COc1ccc2c[c]c(C(C)=O)nc2c1 + hydrogen atom ([H]), 483